Calculated reaction enthalpies from bond strengths (isolated molecules, 298.15 K, bond dissociation enthalpies in kJ/mol, from a machine-learned potential, ±2 kJ/mol)

CCOC1CCCCC1 + hydrogen fluoride, F → FCOC1CCCCC1 + methane, C: ΔH 10.7 kJ/mol
  broken: C-C in CCOC1CCCCC1 361.9, F-H in hydrogen fluoride, F 570.3
  formed: C-F in FCOC1CCCCC1 483.5, C-H in methane, C 438.0